## Conformers, computed (gas phase, atoms numbered as in the SMILES, hydrogens last, ±0.4 kJ/mol)

### CP(C)C(=O)CC(=O)[C@@H]1CO1

conformer  shape                                                                      energy above the lowest (kJ/mol)
1          C1-P2-C4-O5 -128°; P2-C4-C6-C7 -114°; C4-C6-C7-O8 74°; C6-C7-C9-C10 43°    0.00
2          C1-P2-C4-O5 29°; P2-C4-C6-C7 152°; C4-C6-C7-O8 123°; C6-C7-C9-C10 77°      1.60
3          C1-P2-C4-O5 124°; P2-C4-C6-C7 107°; C4-C6-C7-O8 -111°; C6-C7-C9-C10 -140°  10.06

### O=CCNS(=O)(=O)CS

conformer  shape                                                                                     energy above the lowest (kJ/mol)
1          O1-C2-C3-N4 -2°; C2-C3-N4-S5 141°; C3-N4-S5-O6 -12°; N4-S5-C8-S9 -61°; S5-C8-S9-H16 -63°  0.00
2          O1-C2-C3-N4 -2°; C2-C3-N4-S5 88°; C3-N4-S5-O6 159°; N4-S5-C8-S9 -57°; S5-C8-S9-H16 91°    2.59
3          O1-C2-C3-N4 0°; C2-C3-N4-S5 77°; C3-N4-S5-O6 5°; N4-S5-C8-S9 -63°; S5-C8-S9-H16 -64°      5.23
4          O1-C2-C3-N4 1°; C2-C3-N4-S5 -96°; C3-N4-S5-O6 -172°; N4-S5-C8-S9 176°; S5-C8-S9-H16 -61°  9.51

### CC(=O)CC1C=C1

conformer  shape                                energy above the lowest (kJ/mol)
1          C1-C2-C4-C5 176°; C2-C4-C5-C6 -148°  0.00
2          C1-C2-C4-C5 89°; C2-C4-C5-C6 -87°    0.75
3          C1-C2-C4-C5 60°; C2-C4-C5-C6 138°    1.52

### O=[N+]([O-])c1ccc([C@H]2CC[C@@H](C3CC3)CC2)cc1

conformer  shape                                                                                            energy above the lowest (kJ/mol)
1          O1-N2-C4-C5 179°; C6-C7-C8-C9 117°; C10-C11-C12-C13 -83°; C7 on C8 equatorial; C12 on C11 axial  0.00
2          O1-N2-C4-C5 0°; C6-C7-C8-C9 -63°; C10-C11-C12-C13 -72°; C7 on C8 equatorial; C12 on C11 axial    12.20
3          O1-N2-C4-C5 0°; C6-C7-C8-C9 120°; C10-C11-C12-C13 -83°; C7 on C8 equatorial; C12 on C11 axial    12.73

### CC(C)(C)[C@@H]1CCC[C@H](C(C)(C)C)C1

conformer  shape                                                                            energy above the lowest (kJ/mol)
1          C1-C2-C5-C6 -58°; C8-C9-C10-C11 -63°; C2 on C5 equatorial; C10 on C9 equatorial  0.00
2          C1-C2-C5-C6 -168°; C8-C9-C10-C11 67°                                             19.28

### O/N=C/c1ccc(N[C@@]2(Cl)CCOC2)nn1

conformer  shape                                                                      energy above the lowest (kJ/mol)
1          H17-O1-N2-C3 180°; N2-C3-C4-C5 -1°; C6-C7-N8-C9 -162°; C7-N8-C9-Cl10 65°   0.00
2          H17-O1-N2-C3 -180°; N2-C3-C4-C5 2°; C6-C7-N8-C9 17°; C7-N8-C9-Cl10 58°     0.02
3          H17-O1-N2-C3 -180°; N2-C3-C4-C5 1°; C6-C7-N8-C9 12°; C7-N8-C9-Cl10 61°     2.52
4          H17-O1-N2-C3 -179°; N2-C3-C4-C5 0°; C6-C7-N8-C9 -15°; C7-N8-C9-Cl10 -56°   3.11
5          H17-O1-N2-C3 180°; N2-C3-C4-C5 0°; C6-C7-N8-C9 -176°; C7-N8-C9-Cl10 -177°  9.85